**Computed conformers of CC[C@H](CC=O)OC (gas phase, atoms numbered as in the SMILES, hydrogens last, machine-learned potential, ±0.1 kcal/mol)**

| conformer | shape | energy above the lowest (kcal/mol) |
| --- | --- | --- |
| 1 | C1-C2-C3-C4 -173°; C2-C3-C4-C5 75°; C3-C4-C5-O6 5°; C2-C3-O7-C8 -154° | 0.00 |
| 2 | C1-C2-C3-C4 -178°; C2-C3-C4-C5 150°; C3-C4-C5-O6 -13°; C2-C3-O7-C8 -169° | 0.64 |
| 3 | C1-C2-C3-C4 -70°; C2-C3-C4-C5 176°; C3-C4-C5-O6 -116°; C2-C3-O7-C8 -80° | 0.79 |
| 4 | C1-C2-C3-C4 179°; C2-C3-C4-C5 -175°; C3-C4-C5-O6 127°; C2-C3-O7-C8 64° | 1.01 |
| 5 | C1-C2-C3-C4 58°; C2-C3-C4-C5 60°; C3-C4-C5-O6 -118°; C2-C3-O7-C8 -163° | 1.41 |